Electron affinities of radicals, computed (gas phase, 298.15 K, machine-learned potential, ±0.02 eV):

radical: anion; electron affinity (eV)
Cc1coc([S])n1: Cc1coc([S-])n1; 2.652
O=[N+]([O-])C(F)(F)C1=N[N]N=N1: O=[N+]([O-])C(F)(F)c1nn[n-]n1; 5.176